# Calculated conformers (isolated molecules, atoms numbered as in the SMILES, hydrogens last, ±0.1 kcal/mol)

## COCCC(=S)P(C)C

conformer: shape | ΔE (kcal/mol)
1: C1-O2-C3-C4 -176°; O2-C3-C4-C5 66°; C3-C4-C5-S6 63°; C4-C5-P7-C8 165° | 0.00
2: C1-O2-C3-C4 168°; O2-C3-C4-C5 -77°; C3-C4-C5-S6 -113°; C4-C5-P7-C8 156° | 0.58
3: C1-O2-C3-C4 176°; O2-C3-C4-C5 -62°; C3-C4-C5-S6 124°; C4-C5-P7-C8 -55° | 1.82

## COC(=O)O/C=C/n1nnc(P(C)C)n1

1: C1-O2-C3-O4 0°; O2-C3-O5-C6 180°; C3-O5-C6-C7 178°; C6-C7-N8-N9 179°; N10-C11-P12-C13 -140° | 0.00
2: C1-O2-C3-O4 0°; O2-C3-O5-C6 180°; C3-O5-C6-C7 180°; C6-C7-N8-N9 178°; N10-C11-P12-C13 -161° | 0.02
3: C1-O2-C3-O4 0°; O2-C3-O5-C6 179°; C3-O5-C6-C7 -178°; C6-C7-N8-N9 -179°; N10-C11-P12-C13 -64° | 0.38
4: C1-O2-C3-O4 0°; O2-C3-O5-C6 180°; C3-O5-C6-C7 -179°; C6-C7-N8-N9 2°; N10-C11-P12-C13 -35° | 0.98
5: C1-O2-C3-O4 0°; O2-C3-O5-C6 -180°; C3-O5-C6-C7 4°; C6-C7-N8-N9 -177°; N10-C11-P12-C13 -136° | 2.16

## COC/C(C)=C/CCO

1: C1-O2-C3-C4 -178°; O2-C3-C4-C5 62°; C4-C6-C7-C8 -99°; C6-C7-C8-O9 63°; C7-C8-O9-H23 -55° | 0.00
2: C1-O2-C3-C4 -67°; O2-C3-C4-C5 -55°; C4-C6-C7-C8 102°; C6-C7-C8-O9 -63°; C7-C8-O9-H23 53° | 0.02
3: C1-O2-C3-C4 67°; O2-C3-C4-C5 55°; C4-C6-C7-C8 103°; C6-C7-C8-O9 -63°; C7-C8-O9-H23 52° | 0.06
4: C1-O2-C3-C4 177°; O2-C3-C4-C5 -57°; C4-C6-C7-C8 -103°; C6-C7-C8-O9 63°; C7-C8-O9-H23 -51° | 0.48
5: C1-O2-C3-C4 -68°; O2-C3-C4-C5 -56°; C4-C6-C7-C8 -82°; C6-C7-C8-O9 -59°; C7-C8-O9-H23 63° | 1.30

## O=C(O)CC(=O)SC[C@H]1CO1

1: O1-C2-O3-H12 174°; O1-C2-C4-C5 -150°; C2-C4-C5-O6 -38°; C4-C5-S7-C8 177°; C5-S7-C8-C9 81°; hydrogen bond O3-H···O6 1.81 Å | 0.00
2: O1-C2-O3-H12 -3°; O1-C2-C4-C5 98°; C2-C4-C5-O6 -4°; C4-C5-S7-C8 177°; C5-S7-C8-C9 -85° | 0.13
3: O1-C2-O3-H12 0°; O1-C2-C4-C5 -7°; C2-C4-C5-O6 -84°; C4-C5-S7-C8 -175°; C5-S7-C8-C9 78° | 0.16
4: O1-C2-O3-H12 -2°; O1-C2-C4-C5 114°; C2-C4-C5-O6 -32°; C4-C5-S7-C8 176°; C5-S7-C8-C9 -80° | 0.35
5: O1-C2-O3-H12 0°; O1-C2-C4-C5 -6°; C2-C4-C5-O6 -84°; C4-C5-S7-C8 -176°; C5-S7-C8-C9 -82° | 0.38

## C=CN1C[C@H](C=O)CC1=O

1: C1-C2-N3-C4 1°; C4-C5-C6-O7 9° | 0.00
2: C1-C2-N3-C4 -1°; C4-C5-C6-O7 0° | 0.35
3: C1-C2-N3-C4 1°; C4-C5-C6-O7 124° | 1.02
4: C1-C2-N3-C4 -173°; C4-C5-C6-O7 10° | 3.20
5: C1-C2-N3-C4 175°; C4-C5-C6-O7 0° | 3.67

## OCC/C=C/c1cccc(F)c1

1: H13-O1-C2-C3 -51°; O1-C2-C3-C4 64°; C2-C3-C4-C5 -107°; C4-C5-C6-C7 -168° | 0.00
2: H13-O1-C2-C3 -51°; O1-C2-C3-C4 64°; C2-C3-C4-C5 -105°; C4-C5-C6-C7 -13° | 0.21
3: H13-O1-C2-C3 178°; O1-C2-C3-C4 -62°; C2-C3-C4-C5 -120°; C4-C5-C6-C7 -11° | 1.16
4: H13-O1-C2-C3 69°; O1-C2-C3-C4 61°; C2-C3-C4-C5 125°; C4-C5-C6-C7 -171° | 1.43
5: H13-O1-C2-C3 -177°; O1-C2-C3-C4 -177°; C2-C3-C4-C5 -116°; C4-C5-C6-C7 14° | 1.50